## Isomers, computed (isolated molecules, 298.15 K)

### C7H6O (±0.4 kcal/mol)

| isomer | relative enthalpy (kcal/mol) |
| --- | --- |
| C=C=Cc1ccco1 | 0.0 |
| 2-propargylfuran (C#CCc1ccco1) | 5.5 |
| CC#C/C=C\C=C=O | 11.5 |
| C#C/C=C\C=C\C=O | 13.3 |
| C#CC(=O)/C=C/C=C | 15.9 |
| C1=C(c2ccco2)C1 | 18.4 |
| C#CC(=C=O)CC=C | 23.9 |
| C#CCC(=O)CC#C | 32.3 |
| C#CCC=C=CC=O | 32.3 |
| CC#CC1=C[C@H]1C=O | 43.7 |
| CC#C[C@H]1C=C1C=O | 50.9 |
| C#CC[C@H]1O[C@H]1C#C | 57.8 |

### C18H22N4O2 (±1 kcal/mol)

| isomer | relative enthalpy (kcal/mol) |
| --- | --- |
| O=C(O[C@]12CCCC[C@H]1CCCCN2)c1nccc2cncnc12 | 0.0 |
| CCCC(=O)c1cncc(C(C)(C)CNC(=O)c2cnccn2)c1 | 0.3 |
| CN(C)Cc1cccc([C@H](N)C(=O)Oc2ncnc3c2CCC3)c1 | 8.0 |
| Cc1ccnnc1CCCC1(C(=O)Oc2ncccn2)CCCC1 | 21.6 |
| O/N=C/c1cc(CN[C@]23CCCO[C@H]2CCC3)c2ncncc2c1 | 47.1 |

### C11H23ClN4O4S2 (±0.3 kcal/mol)

| isomer | relative enthalpy (kcal/mol) |
| --- | --- |
| CN(C)[C@H]1[C@H](S(N)(=O)=O)CCC[C@]2(S(N)(=O)=O)[C@@H](CN)[C@]12Cl | 0.0 |
| CN(C)[C@H]1[C@@H](S(N)(=O)=O)CCC[C@]2(S(N)(=O)=O)[C@@H](CN)[C@]12Cl | 6.7 |
| CN(C)[C@H]1[C@H](S(N)(=O)=O)CCC[C@@]2(S(N)(=O)=O)[C@@H](CN)[C@@]12Cl | 9.6 |
| CN(C)[C@H]1[C@H](S(N)(=O)=O)CCC[C@@]2(S(N)(=O)=O)[C@@H](CN)[C@]12Cl | 15.9 |

### C17H28O (±0.3 kcal/mol)

| isomer | relative enthalpy (kcal/mol) |
| --- | --- |
| C=C[C@]1(C=O)CCCC[C@H]1[C@H](C)C1CCCCC1 | 0.0 |
| C=C[C@]1(C=O)CCCC[C@@H]1[C@@H](C)C1CCCCC1 | 0.5 |
| C=C[C@]1(C=O)CCCC[C@@H]1[C@H](C)C1CCCCC1 | 2.4 |